**Geometry (computed, gas phase, Å, at the energy minimum)**

OB(O)OCCc1ccccc1, C8H11BO3

Rotational constants (GHz): 1.381, 0.727, 0.617

23
OB(O)OCCc1ccccc1
O -1.148 -1.630 1.329
B -2.040 -0.893 0.608
O -2.906 -1.525 -0.243
O -2.105 0.460 0.740
C -1.155 1.163 1.530
C -0.124 1.838 0.636
C 0.682 0.841 -0.147
C 1.812 0.246 0.414
C 2.523 -0.727 -0.279
C 2.109 -1.121 -1.548
C 0.985 -0.534 -2.117
C 0.279 0.441 -1.420
H -1.210 -2.562 1.117
H -3.480 -0.900 -0.687
H -0.665 0.480 2.224
H -1.704 1.913 2.099
H -0.641 2.518 -0.041
H 0.533 2.438 1.270
H 2.136 0.544 1.403
H 3.398 -1.176 0.169
H 2.661 -1.876 -2.089
H 0.658 -0.833 -3.103
H -0.596 0.896 -1.865

OB(O)OCOC(F)(F)F, C2H4BF3O4

Rotational constants (GHz): 2.897, 0.664, 0.640

14
OB(O)OCOC(F)(F)F
O 0.497 -1.032 -2.714
B 0.422 -0.067 -1.759
O 1.272 0.994 -1.773
O -0.542 -0.160 -0.785
C -0.565 0.760 0.256
O 0.319 0.365 1.303
C -0.208 -0.444 2.237
F -0.716 -1.567 1.728
F 0.746 -0.762 3.091
F -1.198 0.149 2.915
H -0.145 -1.730 -2.576
H 1.896 0.945 -2.497
H -0.199 1.731 -0.059
H -1.581 0.818 0.634

OB(O)OCc1ccco1, C5H7BO4

Rotational constants (GHz): 4.092, 0.592, 0.571

17
OB(O)OCc1ccco1
O -2.130 -2.852 1.074
B -1.626 -2.097 0.054
O -1.927 -2.413 -1.240
O -0.828 -1.030 0.332
C -0.315 -0.249 -0.747
C 0.595 0.791 -0.220
C 0.466 2.131 -0.051
C 1.697 2.587 0.519
C 2.474 1.485 0.651
O 1.823 0.380 0.203
H -1.843 -2.527 1.928
H -2.498 -3.181 -1.291
H -1.133 0.236 -1.278
H 0.214 -0.896 -1.447
H -0.402 2.716 -0.299
H 1.965 3.592 0.790
H 3.469 1.326 1.023

OB(O)OCc1ccncc1, C6H8BNO3

Rotational constants (GHz): 2.498, 0.613, 0.576

19
OB(O)OCc1ccncc1
O -1.740 -1.978 -0.308
B -2.334 -0.756 -0.414
O -3.360 -0.568 -1.293
O -1.912 0.284 0.363
C -0.803 0.100 1.227
C 0.511 0.312 0.525
C 1.679 -0.251 1.029
C 2.881 -0.007 0.378
N 2.993 0.741 -0.722
C 1.865 1.273 -1.199
C 0.615 1.093 -0.619
H -2.126 -2.615 -0.910
H -3.694 0.329 -1.270
H -0.910 0.833 2.026
H -0.824 -0.896 1.669
H 1.657 -0.880 1.908
H 3.799 -0.440 0.754
H 1.966 1.876 -2.092
H -0.261 1.551 -1.054